Conformers, computed (gas phase, atoms numbered as in the SMILES, hydrogens last, ±0.004 eV)

**C#CC/C=C/[C@H](CC)OC=C**

{"conformer": "1", "shape": "C2-C3-C4-C5 -1°; C4-C5-C6-C7 -112°; C5-C6-C7-C8 177°; C5-C6-O9-C10 -78°; C6-O9-C10-C11 0°", "energy_above_the_lowest_ev": 0.000}
{"conformer": "2", "shape": "C2-C3-C4-C5 -2°; C4-C5-C6-C7 -114°; C5-C6-C7-C8 65°; C5-C6-O9-C10 -77°; C6-O9-C10-C11 0°", "energy_above_the_lowest_ev": 0.005}
{"conformer": "3", "shape": "C2-C3-C4-C5 -121°; C4-C5-C6-C7 -110°; C5-C6-C7-C8 177°; C5-C6-O9-C10 -77°; C6-O9-C10-C11 0°", "energy_above_the_lowest_ev": 0.017}
{"conformer": "4", "shape": "C2-C3-C4-C5 -122°; C4-C5-C6-C7 -112°; C5-C6-C7-C8 72°; C5-C6-O9-C10 -158°; C6-O9-C10-C11 0°", "energy_above_the_lowest_ev": 0.044}
{"conformer": "5", "shape": "C2-C3-C4-C5 -120°; C4-C5-C6-C7 117°; C5-C6-C7-C8 -64°; C5-C6-O9-C10 -81°; C6-O9-C10-C11 7°", "energy_above_the_lowest_ev": 0.045}

**C#CC/C=C\[C@H](CC)OC=C**

{"conformer": "1", "shape": "C2-C3-C4-C5 -119°; C4-C5-C6-C7 -103°; C5-C6-C7-C8 68°; C5-C6-O9-C10 -75°; C6-O9-C10-C11 1°", "energy_above_the_lowest_ev": 0.000}
{"conformer": "2", "shape": "C2-C3-C4-C5 -119°; C4-C5-C6-C7 -101°; C5-C6-C7-C8 179°; C5-C6-O9-C10 -76°; C6-O9-C10-C11 2°", "energy_above_the_lowest_ev": 0.004}
{"conformer": "3", "shape": "C2-C3-C4-C5 -114°; C4-C5-C6-C7 -101°; C5-C6-C7-C8 178°; C5-C6-O9-C10 -76°; C6-O9-C10-C11 2°", "energy_above_the_lowest_ev": 0.004}
{"conformer": "4", "shape": "C2-C3-C4-C5 113°; C4-C5-C6-C7 -80°; C5-C6-C7-C8 -58°; C5-C6-O9-C10 -73°; C6-O9-C10-C11 1°", "energy_above_the_lowest_ev": 0.030}
{"conformer": "5", "shape": "C2-C3-C4-C5 -137°; C4-C5-C6-C7 84°; C5-C6-C7-C8 173°; C5-C6-O9-C10 -73°; C6-O9-C10-C11 4°", "energy_above_the_lowest_ev": 0.044}